Conformers, calculated (isolated molecules, atoms numbered as in the SMILES, hydrogens last, from a machine-learned potential, ±0.1 kcal/mol)

**C#CC[C@@H](C[SiH3])OC(C)=O**

conformer: shape | ΔE (kcal/mol)
1: C2-C3-C4-C5 63°; C3-C4-C5-Si6 173°; C3-C4-O7-C8 81°; C4-O7-C8-C9 179° | 0.00
2: C2-C3-C4-C5 -59°; C3-C4-C5-Si6 173°; C3-C4-O7-C8 77°; C4-O7-C8-C9 -179° | 0.05
3: C2-C3-C4-C5 -54°; C3-C4-C5-Si6 -62°; C3-C4-O7-C8 77°; C4-O7-C8-C9 -179° | 0.23
4: C2-C3-C4-C5 177°; C3-C4-C5-Si6 179°; C3-C4-O7-C8 143°; C4-O7-C8-C9 -179° | 0.56
5: C2-C3-C4-C5 177°; C3-C4-C5-Si6 79°; C3-C4-O7-C8 161°; C4-O7-C8-C9 179° | 0.73

**ClCCc1ccco1**

1: Cl1-C2-C3-C4 -179°; C2-C3-C4-C5 109° | 0.00
2: Cl1-C2-C3-C4 -65°; C2-C3-C4-C5 117° | 0.25
3: Cl1-C2-C3-C4 63°; C2-C3-C4-C5 73° | 1.64

**N#Cc1ccc(/C=C\C=N)cc1**

1: C5-C6-C7-C8 90°; C7-C8-C9-N10 -180° | 0.00
2: C5-C6-C7-C8 23°; C7-C8-C9-N10 -29° | 1.93
3: C5-C6-C7-C8 40°; C7-C8-C9-N10 38° | 2.40

**CC(=O)O[C@@H](O)C(=O)Cc1ccc(F)cc1**

1: C1-C2-O4-C5 169°; C2-O4-C5-O6 -70°; O4-C5-O6-H21 116°; O4-C5-C7-O8 -137°; C5-C7-C9-C10 62°; hydrogen bond O6-H···O8 2.06 Å | 0.00
2: C1-C2-O4-C5 179°; C2-O4-C5-O6 65°; O4-C5-O6-H21 -72°; O4-C5-C7-O8 91°; C5-C7-C9-C10 69°; hydrogen bond O6-H···O3 2.15 Å | 0.27
3: C1-C2-O4-C5 178°; C2-O4-C5-O6 67°; O4-C5-O6-H21 -71°; O4-C5-C7-O8 21°; C5-C7-C9-C10 -63°; hydrogen bond O6-H···O3 2.14 Å | 0.84
4: C1-C2-O4-C5 -173°; C2-O4-C5-O6 135°; O4-C5-O6-H21 98°; O4-C5-C7-O8 -109°; C5-C7-C9-C10 174°; hydrogen bond O6-H···O8 2.03 Å | 1.03

**CC(C)NC(=S)NC(C)(C)C**

1: C1-C2-N4-C5 153°; C2-N4-C5-S6 -4°; N4-C5-N7-C8 0°; C5-N7-C8-C9 178° | 0.00
2: C1-C2-N4-C5 170°; C2-N4-C5-S6 165°; N4-C5-N7-C8 -177°; C5-N7-C8-C9 -63° | 0.23
3: C1-C2-N4-C5 157°; C2-N4-C5-S6 -7°; N4-C5-N7-C8 176°; C5-N7-C8-C9 -61° | 0.42
4: C1-C2-N4-C5 -65°; C2-N4-C5-S6 -180°; N4-C5-N7-C8 180°; C5-N7-C8-C9 180° | 3.40

**CC(C)CC(=O)CC(=O)N=[N+]=[N-]**

1: C1-C2-C4-C5 169°; C2-C4-C5-O6 -15°; C4-C5-C7-C8 171°; C5-C7-C8-O9 101°; C7-C8-N10-N11 175° | 0.00
2: C1-C2-C4-C5 -170°; C2-C4-C5-O6 20°; C4-C5-C7-C8 75°; C5-C7-C8-O9 -80°; C7-C8-N10-N11 -178° | 0.05
3: C1-C2-C4-C5 -168°; C2-C4-C5-O6 15°; C4-C5-C7-C8 79°; C5-C7-C8-O9 -9°; C7-C8-N10-N11 180° | 0.06
4: C1-C2-C4-C5 -168°; C2-C4-C5-O6 14°; C4-C5-C7-C8 -39°; C5-C7-C8-O9 99°; C7-C8-N10-N11 178° | 0.26
5: C1-C2-C4-C5 169°; C2-C4-C5-O6 -16°; C4-C5-C7-C8 60°; C5-C7-C8-O9 12°; C7-C8-N10-N11 -177° | 0.41